## Enthalpies of isomers, computed (isolated molecules, 298.15 K)

### C5H7NO2 (±0.18 kcal/mol)

| isomer | ΔH relative to the lowest isomer listed (kcal/mol) |
| --- | --- |
| C=C/C=N/OC(C)=O | 0.0 |
| C=C/C=N\OC(C)=O | 0.7 |

### C14H18O2 (±0.3 kcal/mol)

| isomer | ΔH relative to the lowest isomer listed (kcal/mol) |
| --- | --- |
| C=CO[C@@H](/C=C/COC)c1ccc(C)cc1 | 0.0 |
| C=CO[C@@H](/C=C\COC)c1ccc(C)cc1 | 1.4 |

### C11H23ClN2O3S (±0.8 kcal/mol)

| isomer | ΔH relative to the lowest isomer listed (kcal/mol) |
| --- | --- |
| CN(C)[C@@H]1CN[C@@H](Cl)O[C@@H]1C(C)(C)CS(C)(=O)=O | 0.0 |
| CCO[C@@](C)(Cl)[C@@H]1C[C@H](S(C)(=O)=O)CC[C@@H]1NN | 1.4 |

### C5H11NOSi (±0.18 kcal/mol)

| isomer | ΔH relative to the lowest isomer listed (kcal/mol) |
| --- | --- |
| C/N=C(\[SiH3])CC(C)=O | 0.0 |
| C/N=C(/[SiH3])CC(C)=O | 3.2 |